Isomers, calculated (gas phase, 298.15 K)

**C7H12FN3 (±0.5 kcal/mol)**

| isomer | relative enthalpy (kcal/mol) |
| --- | --- |
| CC(C)[C@H](F)Nc1cn[nH]c1 | 0.0 |
| N#CN(N)C[C@H]1CC[C@@H](F)C1 | 23.4 |

**C8H8ClNOSi (±0.5 kcal/mol)**

| isomer | relative enthalpy (kcal/mol) |
| --- | --- |
| N#C[SiH2]OCc1ccc(Cl)cc1 | 0.0 |
| N#Cc1ccc([SiH2]OCCl)cc1 | 3.3 |

**C10H17B2N3O4S2 (±0.3 kcal/mol)**

| isomer | relative enthalpy (kcal/mol) |
| --- | --- |
| OB(O)c1nnc(B(O)OCN[C@]23CCCC[C@H]2CS3)s1 | 0.0 |
| OB(O)c1nnc(B(O)OCN[C@]23CCCC[C@@H]2CS3)s1 | 7.9 |

**C4H7FO2 (±0.17 kcal/mol)**

| isomer | relative enthalpy (kcal/mol) |
| --- | --- |
| CO[C@H]1O[C@H]1CF | 0.0 |
| CO[C@H]1O[C@@H]1CF | 0.0 |

**C12H18OSi (±0.2 kcal/mol)**

| isomer | relative enthalpy (kcal/mol) |
| --- | --- |
| Cc1ccc(/C=C\O[Si](C)(C)C)cc1 | 0.0 |
| Cc1ccc(/C=C/O[Si](C)(C)C)cc1 | 1.0 |

**C8H20Si2 (±0.2 kcal/mol)**

| isomer | relative enthalpy (kcal/mol) |
| --- | --- |
| C[Si](C)(C)[C@H]1CC[C@H]([SiH3])C1 | 0.0 |
| C[Si](C)(C)[C@H]1CC[C@@H]([SiH3])C1 | 0.1 |